**Bond dissociation enthalpies of O=CN1CC(c2ccccc2)CC1=O (calculated, isolated molecules, 298.15 K, machine-learned potential, ±0.6 kcal/mol)**

bond	radicals formed	bond dissociation enthalpy (kcal/mol)
C-H	O=CN1CC(c2cc[c]cc2)CC1=O + hydrogen atom, [H]	113.2
C-H	O=CN1CC(c2c[c]ccc2)CC1=O + hydrogen atom, [H]	112.9
C-H	O=CN1CC(c2[c]cccc2)CC1=O + hydrogen atom, [H]	112.0
C-N	formyl radical, [CH]=O + O=C1CC(c2ccccc2)C[N]1	100.9
C-C	O=CN1C[CH]CC1=O + phenyl radical, [c]1ccccc1	100.6
C-H	O=[C]N1CC(c2ccccc2)CC1=O + hydrogen atom, [H]	97.2
C-H	O=CN1[CH]C(c2ccccc2)CC1=O + hydrogen atom, [H]	94.7
C-H	O=CN1CC(c2ccccc2)[CH]C1=O + hydrogen atom, [H]	94.5
C-H	O=CN1C[C](c2ccccc2)CC1=O + hydrogen atom, [H]	84.8